# Electron affinities of radicals, computed (isolated molecules, 298.15 K, machine-learned potential, ±1.9 kJ/mol)

| radical | anion | electron affinity (kJ/mol) |
| --- | --- | --- |
| [O]C(CF)CC1CC1 | [O-]C(CF)CC1CC1 | 225.9 |
| [O]C(CCl)CC1CC1 | [O-]C(CCl)CC1CC1 | 240.1 |
| [O]C(CF)CF | [O-]C(CF)CF | 248.1 |
| OC(CF)C[S] | OC(CF)C[S-] | 254.7 |
| [O]C(CF)CC(F)(F)F | [O-]C(CF)CC(F)(F)F | 264.7 |
| [O]C(CBr)CBr | [O-]C(CBr)CBr | 281.4 |
| O=[N+]([O-])CC(O)C[S] | O=[N+]([O-])CC(O)C[S-] | 284.5 |
| [O]C(CF)CN[N+](=O)[O-] | O=[N+]([O-])NCC([O-])CF | 325.5 |